## Proton affinities, calculated (gas phase, 298.15 K, machine-learned potential, ±0.5 kcal/mol)

### CC(C=O)N(C)C

ion formed	atom	proton affinity (kcal/mol)
CC(C=O)[NH+](C)C	N	227.5

### COC1CC(C(N)=O)C1

ion formed	atom	proton affinity (kcal/mol)
COC1CC(C(N)=[OH+])C1	O	225.0

### N#Cc1ccc(C=NOC(=O)CC(N)=O)cc1

ion formed	atom	proton affinity (kcal/mol)
N#Cc1ccc(C=NOC(=O)CC(N)=[OH+])cc1	O	213.1
N#Cc1ccc(C=[NH+]OC(=O)CC(N)=O)cc1	N	206.7
[NH+]#Cc1ccc(C=NOC(=O)CC(N)=O)cc1	N	194.0